Computed bond dissociation enthalpies (gas phase, 298.15 K, from a machine-learned potential, ±0.4 kcal/mol)

**C=CC=CC(=O)C1CC1**

{"bond": "C-C", "radicals_formed": "vinyl radical, [CH]=C + [CH]=CC(=O)C1CC1", "bond_dissociation_enthalpy_kcal_per_mol": 116.7}
{"bond": "C-H", "radicals_formed": "[CH]=CC=CC(=O)C1CC1 + hydrogen atom, [H]", "bond_dissociation_enthalpy_kcal_per_mol": 112.1}
{"bond": "C-H", "radicals_formed": "C=CC=[C]C(=O)C1CC1 + hydrogen atom, [H]", "bond_dissociation_enthalpy_kcal_per_mol": 111.3}
{"bond": "C-H", "radicals_formed": "C=CC=CC(=O)C1[CH]C1 + hydrogen atom, [H]", "bond_dissociation_enthalpy_kcal_per_mol": 110.4}
{"bond": "C-H", "radicals_formed": "C=CC=CC(=O)[C]1CC1 + hydrogen atom, [H]", "bond_dissociation_enthalpy_kcal_per_mol": 105.1}
{"bond": "C-H", "radicals_formed": "C=C[C]=CC(=O)C1CC1 + hydrogen atom, [H]", "bond_dissociation_enthalpy_kcal_per_mol": 101.1}
{"bond": "C-H", "radicals_formed": "C=[C]C=CC(=O)C1CC1 + hydrogen atom, [H]", "bond_dissociation_enthalpy_kcal_per_mol": 99.0}
{"bond": "C-C", "radicals_formed": "[CH]=CC=C + O=[C]C1CC1", "bond_dissociation_enthalpy_kcal_per_mol": 98.0}
{"bond": "C-C", "radicals_formed": "C=CC=C[C]=O + [CH]1CC1", "bond_dissociation_enthalpy_kcal_per_mol": 95.1}

**[C-]#[N+]CC1CO1**

{"bond": "C-H", "radicals_formed": "[C-]#[N+]C[C]1CO1 + hydrogen atom, [H]", "bond_dissociation_enthalpy_kcal_per_mol": 104.6}
{"bond": "C-H", "radicals_formed": "[C-]#[N+]CC1[CH]O1 + hydrogen atom, [H]", "bond_dissociation_enthalpy_kcal_per_mol": 104.3}
{"bond": "C-H", "radicals_formed": "[C-]#[N+][CH]C1CO1 + hydrogen atom, [H]", "bond_dissociation_enthalpy_kcal_per_mol": 92.2}
{"bond": "C-C", "radicals_formed": "[C-]#[N+][CH2] + [CH]1CO1", "bond_dissociation_enthalpy_kcal_per_mol": 89.4}